## Conformers (computed, gas phase, atoms numbered as in the SMILES, hydrogens last, from a machine-learned potential, ±0.4 kJ/mol)

### C/C=C/C(O)O

| conformer | shape | energy above the lowest (kJ/mol) |
| --- | --- | --- |
| 1 | C2-C3-C4-O5 0°; C3-C4-O5-H13 179°; C3-C4-O6-H14 -53° | 0.00 |
| 2 | C2-C3-C4-O5 -140°; C3-C4-O5-H13 -177°; C3-C4-O6-H14 -55° | 0.59 |
| 3 | C2-C3-C4-O5 131°; C3-C4-O5-H13 177°; C3-C4-O6-H14 -54° | 3.21 |
| 4 | C2-C3-C4-O5 -134°; C3-C4-O5-H13 40°; C3-C4-O6-H14 -57° | 9.43 |

### C/C=C\C(O)O

| conformer | shape | energy above the lowest (kJ/mol) |
| --- | --- | --- |
| 1 | C2-C3-C4-O5 -172°; C3-C4-O5-H13 -179°; C3-C4-O6-H14 47° | 0.00 |
| 2 | C2-C3-C4-O5 -12°; C3-C4-O5-H13 -178°; C3-C4-O6-H14 54° | 6.48 |
| 3 | C2-C3-C4-O5 -164°; C3-C4-O5-H13 -68°; C3-C4-O6-H14 14° | 11.25 |
| 4 | C2-C3-C4-O5 -120°; C3-C4-O5-H13 169°; C3-C4-O6-H14 -170° | 15.92 |

### C=C(C)C=C=CCOc1ccccc1

| conformer | shape | energy above the lowest (kJ/mol) |
| --- | --- | --- |
| 1 | C1-C2-C4-C5 173°; C5-C6-C7-O8 119°; C6-C7-O8-C9 -80°; C7-O8-C9-C10 175° | 0.00 |
| 2 | C1-C2-C4-C5 -174°; C5-C6-C7-O8 -123°; C6-C7-O8-C9 79°; C7-O8-C9-C10 -175° | 0.08 |
| 3 | C1-C2-C4-C5 178°; C5-C6-C7-O8 -18°; C6-C7-O8-C9 -74°; C7-O8-C9-C10 171° | 0.84 |
| 4 | C1-C2-C4-C5 -180°; C5-C6-C7-O8 128°; C6-C7-O8-C9 -75°; C7-O8-C9-C10 178° | 1.15 |
| 5 | C1-C2-C4-C5 -179°; C5-C6-C7-O8 2°; C6-C7-O8-C9 -77°; C7-O8-C9-C10 0° | 2.55 |

### CC(C)(CO)CCc1ccccc1

| conformer | shape | energy above the lowest (kJ/mol) |
| --- | --- | --- |
| 1 | C1-C2-C4-O5 64°; C2-C4-O5-H22 86°; C1-C2-C6-C7 179°; C2-C6-C7-C8 77°; C6-C7-C8-C9 -120° | 0.00 |
| 2 | C1-C2-C4-O5 -65°; C2-C4-O5-H22 175°; C1-C2-C6-C7 175°; C2-C6-C7-C8 178°; C6-C7-C8-C9 83° | 2.22 |
| 3 | C1-C2-C4-O5 61°; C2-C4-O5-H22 -73°; C1-C2-C6-C7 -63°; C2-C6-C7-C8 -180°; C6-C7-C8-C9 -90° | 4.27 |
| 4 | C1-C2-C4-O5 -177°; C2-C4-O5-H22 -174°; C1-C2-C6-C7 73°; C2-C6-C7-C8 -67°; C6-C7-C8-C9 -60° | 6.64 |
| 5 | C1-C2-C4-O5 53°; C2-C4-O5-H22 -173°; C1-C2-C6-C7 -61°; C2-C6-C7-C8 174°; C6-C7-C8-C9 87° | 8.11 |

### O/N=C/c1ccc(COC2COC2)c2nnsc12

| conformer | shape | energy above the lowest (kJ/mol) |
| --- | --- | --- |
| 1 | H19-O1-N2-C3 180°; N2-C3-C4-C5 180°; C6-C7-C8-O9 79°; C7-C8-O9-C10 69°; C8-O9-C10-C11 175° | 0.00 |
| 2 | H19-O1-N2-C3 180°; N2-C3-C4-C5 -180°; C6-C7-C8-O9 0°; C7-C8-O9-C10 179°; C8-O9-C10-C11 -78° | 0.91 |
| 3 | H19-O1-N2-C3 179°; N2-C3-C4-C5 180°; C6-C7-C8-O9 47°; C7-C8-O9-C10 72°; C8-O9-C10-C11 76° | 3.72 |
| 4 | H19-O1-N2-C3 -180°; N2-C3-C4-C5 -180°; C6-C7-C8-O9 -98°; C7-C8-O9-C10 -165°; C8-O9-C10-C11 78° | 5.78 |
| 5 | H19-O1-N2-C3 -180°; N2-C3-C4-C5 -180°; C6-C7-C8-O9 -103°; C7-C8-O9-C10 69°; C8-O9-C10-C11 75° | 9.12 |

### C/N=C(/CF)SC

| conformer | shape | energy above the lowest (kJ/mol) |
| --- | --- | --- |
| 1 | N2-C3-C4-F5 119°; N2-C3-S6-C7 175° | 0.00 |
| 2 | N2-C3-C4-F5 118°; N2-C3-S6-C7 -62° | 15.15 |